# Computed reaction enthalpies from bond strengths (isolated molecules, 298.15 K, bond dissociation enthalpies in kJ/mol, ±2 kJ/mol)

CC(C)COC(=O)OCS(C)=O + N (ammonia) -> CS(N)=O + COC(=O)OCC(C)C; broken S-C in CC(C)COC(=O)OCS(C)=O 210.4, N-H in N (ammonia) 448.6; formed S-N in CS(N)=O 247.6, C-H in COC(=O)OCC(C)C 417.2; ΔH 659.0 - 664.8 = -5.8 kJ/mol